Calculated conformers (isolated molecules, atoms numbered as in the SMILES, hydrogens last, ±0.4 kJ/mol):

CC(C)CC[Si](C)(C)C

conformer: shape | relative energy (kJ/mol)
- 1: C1-C2-C4-C5 -175°; C2-C4-C5-Si6 175°; C4-C5-Si6-C7 -61° | 0.00
- 2: C1-C2-C4-C5 -66°; C2-C4-C5-Si6 -179°; C4-C5-Si6-C7 173° | 0.31
- 3: C1-C2-C4-C5 -59°; C2-C4-C5-Si6 -61°; C4-C5-Si6-C7 -160° | 2.49
- 4: C1-C2-C4-C5 63°; C2-C4-C5-Si6 -180°; C4-C5-Si6-C7 180° | 2.74
- 5: C1-C2-C4-C5 65°; C2-C4-C5-Si6 -175°; C4-C5-Si6-C7 67° | 2.97

C[Si](C)(C)[C@H](CO)Cc1ccc(N)cc1

- 1: C1-Si2-C5-C6 83°; Si2-C5-C6-O7 -58°; C5-C6-O7-H28 -175°; Si2-C5-C8-C9 -173°; C5-C8-C9-C10 -105° | 0.00
- 2: C1-Si2-C5-C6 51°; Si2-C5-C6-O7 176°; C5-C6-O7-H28 -61°; Si2-C5-C8-C9 65°; C5-C8-C9-C10 -103° | 3.19
- 3: C1-Si2-C5-C6 175°; Si2-C5-C6-O7 176°; C5-C6-O7-H28 -60°; Si2-C5-C8-C9 65°; C5-C8-C9-C10 77° | 3.29
- 4: C1-Si2-C5-C6 -41°; Si2-C5-C6-O7 174°; C5-C6-O7-H28 -179°; Si2-C5-C8-C9 -60°; C5-C8-C9-C10 -63° | 3.81
- 5: C1-Si2-C5-C6 -160°; Si2-C5-C6-O7 176°; C5-C6-O7-H28 -64°; Si2-C5-C8-C9 -60°; C5-C8-C9-C10 -62° | 4.23

CCNC(=O)Cc1ccc(F)cc1

- 1: C1-C2-N3-C4 81°; C2-N3-C4-O5 3°; N3-C4-C6-C7 8°; C4-C6-C7-C8 -90° | 0.00
- 2: C1-C2-N3-C4 -80°; C2-N3-C4-O5 -4°; N3-C4-C6-C7 2°; C4-C6-C7-C8 92° | 0.10
- 3: C1-C2-N3-C4 -80°; C2-N3-C4-O5 -7°; N3-C4-C6-C7 -97°; C4-C6-C7-C8 -59° | 3.33
- 4: C1-C2-N3-C4 84°; C2-N3-C4-O5 -2°; N3-C4-C6-C7 -71°; C4-C6-C7-C8 -60° | 5.23

N=C(O)Cc1ccc([N+](=O)[O-])cc1

- 1: N1-C2-O3-H15 0°; N1-C2-C4-C5 -1°; C2-C4-C5-C6 -85°; C7-C8-N9-O10 1° | 0.00
- 2: N1-C2-O3-H15 -1°; N1-C2-C4-C5 116°; C2-C4-C5-C6 -84°; C7-C8-N9-O10 -178° | 4.85
- 3: N1-C2-O3-H15 -2°; N1-C2-C4-C5 103°; C2-C4-C5-C6 106°; C7-C8-N9-O10 -1° | 14.16
- 4: N1-C2-O3-H15 171°; N1-C2-C4-C5 -128°; C2-C4-C5-C6 61°; C7-C8-N9-O10 -180° | 16.06

COCNC(=O)NF

- 1: C1-O2-C3-N4 -68°; O2-C3-N4-C5 -64°; C3-N4-C5-O6 180°; N4-C5-N7-F8 171°; hydrogen bond N7-H···O2 2.22 Å | 0.00
- 2: C1-O2-C3-N4 -71°; O2-C3-N4-C5 103°; C3-N4-C5-O6 3°; N4-C5-N7-F8 173° | 3.41
- 3: C1-O2-C3-N4 177°; O2-C3-N4-C5 -64°; C3-N4-C5-O6 178°; N4-C5-N7-F8 175°; hydrogen bond N7-H···O2 2.21 Å | 3.90
- 4: C1-O2-C3-N4 66°; O2-C3-N4-C5 102°; C3-N4-C5-O6 163°; N4-C5-N7-F8 -42° | 5.98
- 5: C1-O2-C3-N4 176°; O2-C3-N4-C5 -88°; C3-N4-C5-O6 -22°; N4-C5-N7-F8 180° | 9.40

COc1ccc(Cc2nc(Cl)cn2C)s1

- 1: C1-O2-C3-C4 0°; C5-C6-C7-C8 -133°; C6-C7-C8-N9 -117° | 0.00
- 2: C1-O2-C3-C4 -1°; C5-C6-C7-C8 -35°; C6-C7-C8-N9 114° | 0.50
- 3: C1-O2-C3-C4 -2°; C5-C6-C7-C8 -30°; C6-C7-C8-N9 106° | 0.64
- 4: C1-O2-C3-C4 -178°; C5-C6-C7-C8 132°; C6-C7-C8-N9 115° | 2.50
- 5: C1-O2-C3-C4 -176°; C5-C6-C7-C8 -130°; C6-C7-C8-N9 -113° | 2.59